## Bond lengths and angles (calculated, gas phase, atoms numbered as in the SMILES, hydrogens last)

### COC(=O)[C@]12C[C@H](O)[C@H](C(=O)O)[C@H](S(N)(=O)=O)[C@H]1C[C@H](Cl)C[C@@H]2N

bond: length (Å)
C1-O2: 1.437
O2-C3: 1.320
C3=O4: 1.216
C3-C5: 1.525
C5-C6: 1.531
C6-C7: 1.536
C7-O8: 1.421
C7-C9: 1.556
C9-C10: 1.523
C10=O11: 1.207
C10-O12: 1.329
C9-C13: 1.528
C13-S14: 1.810
S14-N15: 1.627
S14=O16: 1.432
S14=O17: 1.430
C13-C18: 1.539
C18-C19: 1.526
C19-C20: 1.523
C20-Cl21: 1.799
C20-C22: 1.527
C22-C23: 1.522
C23-N24: 1.459
C18-C5: 1.561
C23-C5: 1.558
C1-H25: 1.083
C1-H26: 1.086
C1-H27: 1.087
C6-H28: 1.091
C6-H29: 1.092
C7-H30: 1.089
O8-H31: 0.972
C9-H32: 1.092
O12-H33: 0.976
C13-H34: 1.096
N15-H35: 1.010
N15-H36: 1.009
C18-H37: 1.088
C19-H38: 1.095
C19-H39: 1.088
C20-H40: 1.087
C22-H41: 1.087
C22-H42: 1.091
C23-H43: 1.098
N24-H44: 1.012
N24-H45: 1.011

angle: value (degrees)
C1-O2-C3: 115.0
O2-C3-O4: 123.0
O2-C3-C5: 113.3
O4-C3-C5: 123.7
C3-C5-C6: 109.4
C3-C5-C18: 111.6
C3-C5-C23: 106.9
C6-C5-C18: 109.7
C6-C5-C23: 108.8
C18-C5-C23: 110.5
C5-C6-C7: 115.4
C6-C7-O8: 112.5
C6-C7-C9: 112.0
O8-C7-C9: 112.6

### COC(=O)[C@]12C[C@H](O)[C@@H](C(=O)O)[C@@H](S(N)(=O)=O)[C@@H]1C[C@@H](Cl)C[C@H]2N

bond: length (Å)
C1-O2: 1.434
O2-C3: 1.337
C3=O4: 1.209
C3-C5: 1.532
C5-C6: 1.535
C6-C7: 1.515
C7-O8: 1.426
C7-C9: 1.532
C9-C10: 1.515
C10=O11: 1.201
C10-O12: 1.354
C9-C13: 1.543
C13-S14: 1.792
S14-N15: 1.641
S14=O16: 1.431
S14=O17: 1.430
C13-C18: 1.542
C18-C19: 1.533
C19-C20: 1.519
C20-Cl21: 1.814
C20-C22: 1.520
C22-C23: 1.534
C23-N24: 1.457
C18-C5: 1.550
C23-C5: 1.558
C1-H25: 1.087
C1-H26: 1.084
C1-H27: 1.086
C6-H28: 1.086
C6-H29: 1.092
C7-H30: 1.095
O8-H31: 0.961
C9-H32: 1.088
O12-H33: 0.967
C13-H34: 1.089
N15-H35: 1.011
N15-H36: 1.009
C18-H37: 1.095
C19-H38: 1.087
C19-H39: 1.088
C20-H40: 1.087
C22-H41: 1.096
C22-H42: 1.090
C23-H43: 1.091
N24-H44: 1.011
N24-H45: 1.011

angle: value (degrees)
C1-O2-C3: 114.6
O2-C3-O4: 122.3
O2-C3-C5: 115.4
O4-C3-C5: 122.3
C3-C5-C6: 106.8
C3-C5-C18: 116.2
C3-C5-C23: 105.3
C6-C5-C18: 109.3
C6-C5-C23: 109.0
C18-C5-C23: 110.0
C5-C6-C7: 112.9
C6-C7-O8: 112.4
C6-C7-C9: 113.0
O8-C7-C9: 104.5

### COC(=O)[C@]12C[C@@H](O)[C@H](C(=O)O)[C@H](S(N)(=O)=O)[C@H]1C[C@@H](Cl)C[C@H]2N

bond: length (Å)
C1-O2: 1.436
O2-C3: 1.338
C3=O4: 1.205
C3-C5: 1.532
C5-C6: 1.528
C6-C7: 1.521
C7-O8: 1.425
C7-C9: 1.519
C9-C10: 1.513
C10=O11: 1.203
C10-O12: 1.344
C9-C13: 1.541
C13-S14: 1.800
S14-N15: 1.640
S14=O16: 1.428
S14=O17: 1.430
C13-C18: 1.548
C18-C19: 1.538
C19-C20: 1.513
C20-Cl21: 1.793
C20-C22: 1.511
C22-C23: 1.520
C23-N24: 1.461
C18-C5: 1.551
C23-C5: 1.558
C1-H25: 1.087
C1-H26: 1.084
C1-H27: 1.086
C6-H28: 1.086
C6-H29: 1.092
C7-H30: 1.089
O8-H31: 0.958
C9-H32: 1.092
O12-H33: 0.966
C13-H34: 1.092
N15-H35: 1.011
N15-H36: 1.010
C18-H37: 1.092
C19-H38: 1.092
C19-H39: 1.091
C20-H40: 1.089
C22-H41: 1.091
C22-H42: 1.091
C23-H43: 1.098
N24-H44: 1.013
N24-H45: 1.012

angle: value (degrees)
C1-O2-C3: 114.0
O2-C3-O4: 123.5
O2-C3-C5: 113.5
O4-C3-C5: 122.8
C3-C5-C6: 113.2
C3-C5-C18: 109.0
C3-C5-C23: 102.4
C6-C5-C18: 111.1
C6-C5-C23: 111.8
C18-C5-C23: 108.9
C5-C6-C7: 113.7
C6-C7-O8: 109.7
C6-C7-C9: 110.4
O8-C7-C9: 105.0